# Calculated conformers (isolated molecules, atoms numbered as in the SMILES, hydrogens last, machine-learned potential, ±0.4 kJ/mol)

## O=C(Oc1ccccc1)c1cccnc1

{"conformer": "1", "shape": "O1-C2-O3-C4 -1°; C2-O3-C4-C5 -63°; O1-C2-C10-C11 -1°", "energy_above_the_lowest_kj_per_mol": 0.00}
{"conformer": "2", "shape": "O1-C2-O3-C4 -1°; C2-O3-C4-C5 -73°; O1-C2-C10-C11 -2°", "energy_above_the_lowest_kj_per_mol": 0.14}
{"conformer": "3", "shape": "O1-C2-O3-C4 0°; C2-O3-C4-C5 120°; O1-C2-C10-C11 178°", "energy_above_the_lowest_kj_per_mol": 1.01}
{"conformer": "4", "shape": "O1-C2-O3-C4 0°; C2-O3-C4-C5 -103°; O1-C2-C10-C11 -179°", "energy_above_the_lowest_kj_per_mol": 1.28}
{"conformer": "5", "shape": "O1-C2-O3-C4 0°; C2-O3-C4-C5 -178°; O1-C2-C10-C11 -179°", "energy_above_the_lowest_kj_per_mol": 6.50}

## CC(C)[C@H]1N[C@H]2CCN[C@@H]2[C@@H]1Nc1ccncc1

{"conformer": "1", "shape": "C1-C2-C4-N5 54°; C10-C11-N12-C13 166°; C11-N12-C13-C14 -164°", "energy_above_the_lowest_kj_per_mol": 0.00}
{"conformer": "2", "shape": "C1-C2-C4-N5 52°; C10-C11-N12-C13 93°; C11-N12-C13-C14 158°", "energy_above_the_lowest_kj_per_mol": 3.63}
{"conformer": "3", "shape": "C1-C2-C4-N5 171°; C10-C11-N12-C13 93°; C11-N12-C13-C14 -23°", "energy_above_the_lowest_kj_per_mol": 4.87}
{"conformer": "4", "shape": "C1-C2-C4-N5 62°; C10-C11-N12-C13 93°; C11-N12-C13-C14 158°", "energy_above_the_lowest_kj_per_mol": 5.08}
{"conformer": "5", "shape": "C1-C2-C4-N5 168°; C10-C11-N12-C13 93°; C11-N12-C13-C14 159°", "energy_above_the_lowest_kj_per_mol": 9.08}

## CC(C)(C)CO/C=C/c1ccccc1

{"conformer": "1", "shape": "C1-C2-C5-O6 179°; C2-C5-O6-C7 -178°; C5-O6-C7-C8 -1°; C7-C8-C9-C10 157°", "energy_above_the_lowest_kj_per_mol": 0.00}
{"conformer": "2", "shape": "C1-C2-C5-O6 -60°; C2-C5-O6-C7 -173°; C5-O6-C7-C8 -162°; C7-C8-C9-C10 -160°", "energy_above_the_lowest_kj_per_mol": 7.37}
{"conformer": "3", "shape": "C1-C2-C5-O6 -62°; C2-C5-O6-C7 96°; C5-O6-C7-C8 -167°; C7-C8-C9-C10 -160°", "energy_above_the_lowest_kj_per_mol": 8.65}
{"conformer": "4", "shape": "C1-C2-C5-O6 178°; C2-C5-O6-C7 95°; C5-O6-C7-C8 -175°; C7-C8-C9-C10 -25°", "energy_above_the_lowest_kj_per_mol": 8.92}
{"conformer": "5", "shape": "C1-C2-C5-O6 -59°; C2-C5-O6-C7 -104°; C5-O6-C7-C8 5°; C7-C8-C9-C10 171°", "energy_above_the_lowest_kj_per_mol": 11.69}

## CC(=O)N1CCC(N)CC1

{"conformer": "1", "shape": "C1-C2-N4-C5 175°; C6-C7-N8-H19 -59°", "energy_above_the_lowest_kj_per_mol": 0.00}
{"conformer": "2", "shape": "C1-C2-N4-C5 -175°; C6-C7-N8-H19 -58°", "energy_above_the_lowest_kj_per_mol": 0.03}
{"conformer": "3", "shape": "C1-C2-N4-C5 -174°; C6-C7-N8-H19 176°", "energy_above_the_lowest_kj_per_mol": 0.70}
{"conformer": "4", "shape": "C1-C2-N4-C5 5°; C6-C7-N8-H19 -67°", "energy_above_the_lowest_kj_per_mol": 6.42}
{"conformer": "5", "shape": "C1-C2-N4-C5 177°; C6-C7-N8-H19 51°", "energy_above_the_lowest_kj_per_mol": 16.79}

## c1c(CO[C@H]2CC[C@H]3CCC[C@H]32)c2c(c3cn[nH]c13)CC2

{"conformer": "1", "shape": "C1-C2-C3-O4 -108°; C2-C3-O4-C5 70°; C3-O4-C5-C6 147°", "energy_above_the_lowest_kj_per_mol": 0.00}
{"conformer": "2", "shape": "C1-C2-C3-O4 -118°; C2-C3-O4-C5 80°; C3-O4-C5-C6 92°", "energy_above_the_lowest_kj_per_mol": 0.61}
{"conformer": "3", "shape": "C1-C2-C3-O4 -128°; C2-C3-O4-C5 -173°; C3-O4-C5-C6 83°", "energy_above_the_lowest_kj_per_mol": 0.72}
{"conformer": "4", "shape": "C1-C2-C3-O4 4°; C2-C3-O4-C5 179°; C3-O4-C5-C6 172°", "energy_above_the_lowest_kj_per_mol": 0.90}
{"conformer": "5", "shape": "C1-C2-C3-O4 129°; C2-C3-O4-C5 -64°; C3-O4-C5-C6 177°", "energy_above_the_lowest_kj_per_mol": 2.17}

## c1c(CO[C@H]2CC[C@H]3CCC[C@@H]32)c2c(c3cn[nH]c13)CC2

{"conformer": "1", "shape": "C1-C2-C3-O4 -133°; C2-C3-O4-C5 65°; C3-O4-C5-C6 72°", "energy_above_the_lowest_kj_per_mol": 0.00}
{"conformer": "2", "shape": "C1-C2-C3-O4 -131°; C2-C3-O4-C5 76°; C3-O4-C5-C6 154°", "energy_above_the_lowest_kj_per_mol": 0.01}
{"conformer": "3", "shape": "C1-C2-C3-O4 26°; C2-C3-O4-C5 89°; C3-O4-C5-C6 171°", "energy_above_the_lowest_kj_per_mol": 1.03}
{"conformer": "4", "shape": "C1-C2-C3-O4 -7°; C2-C3-O4-C5 -178°; C3-O4-C5-C6 172°", "energy_above_the_lowest_kj_per_mol": 2.52}